# Enthalpies of isomers (computed, isolated molecules, 298.15 K, machine-learned potential, ±1.1 kJ/mol)

## C7H9F3O

{"isomer": "C=CC[C@H]1C[C@H]1OC(F)(F)F", "delta_h_relative_to_the_lowest_isomer_listed_kj_per_mol": 2.2}
{"isomer": "C=CC[C@H]1C[C@@H]1OC(F)(F)F", "delta_h_relative_to_the_lowest_isomer_listed_kj_per_mol": 0.0}

## C14H16O3

{"isomer": "C=C(CO/C=C\\CC(=O)O)Cc1ccccc1", "delta_h_relative_to_the_lowest_isomer_listed_kj_per_mol": 0.0}
{"isomer": "C=C(CO/C=C/CC(=O)O)Cc1ccccc1", "delta_h_relative_to_the_lowest_isomer_listed_kj_per_mol": 0.0}

## C12H22N2O3

{"isomer": "COC(=O)[C@H]1CNC[C@@H](N(C)[C@@H]2CCCO2)C1", "delta_h_relative_to_the_lowest_isomer_listed_kj_per_mol": 4.9}
{"isomer": "COC(=O)[C@H]1CNC[C@H](N(C)[C@H]2CCCO2)C1", "delta_h_relative_to_the_lowest_isomer_listed_kj_per_mol": 4.8}
{"isomer": "COC(=O)[C@H]1CNC[C@H](N(C)[C@@H]2CCCO2)C1", "delta_h_relative_to_the_lowest_isomer_listed_kj_per_mol": 0.0}
{"isomer": "COC(=O)[C@H]1CNC[C@@H](N(C)[C@H]2CCCO2)C1", "delta_h_relative_to_the_lowest_isomer_listed_kj_per_mol": 0.2}